## Calculated molecules in contact (gas phase, best geometry found, against the relaxed molecules far apart, from a machine-learned potential, ±0.4 kJ/mol)

pair: binding energy (kJ/mol); closest contact
COCC(F)F with F (hydrogen fluoride): 37; O···H 1.66 Å

14
COCC(F)F and F, binding energy 37 kJ/mol
C -1.0794 -1.0528 -1.1558
O -0.1915 -0.6582 -0.1199
C 0.3075 0.6478 -0.3180
C 1.3449 0.9178 0.7422
F 2.4409 0.1559 0.5196
F 1.7212 2.2174 0.6370
H -1.9352 -0.3773 -1.2097
H -0.5579 -1.0587 -2.1134
H -1.4189 -2.0552 -0.9178
H 0.7809 0.7352 -1.2987
H -0.4910 1.3893 -0.2317
H 0.9934 0.7300 1.7549
F -1.1146 -0.7660 2.2968
H -0.8004 -0.8250 1.4145